**Isomers, computed (gas phase, 298.15 K, from a machine-learned potential, ±0.2 kcal/mol)**

**C7H12O4S**

{"isomer": "CC(=O)O[C@H]1CC[C@H]1S(C)(=O)=O", "delta_h_relative_to_the_lowest_isomer_listed_kcal_per_mol": 1.2}
{"isomer": "CC(=O)O[C@H]1CC[C@@H]1S(C)(=O)=O", "delta_h_relative_to_the_lowest_isomer_listed_kcal_per_mol": 0.0}

**C6H6BrNO**

{"isomer": "C=C(Br)CO/C=C\\C#N", "delta_h_relative_to_the_lowest_isomer_listed_kcal_per_mol": 0.5}
{"isomer": "C=C(Br)CO/C=C/C#N", "delta_h_relative_to_the_lowest_isomer_listed_kcal_per_mol": 0.0}

**C18H18F3N3**

{"isomer": "FC(F)(F)C1(CCc2cc(/N=C\\c3cccnc3)ccn2)CCC1", "delta_h_relative_to_the_lowest_isomer_listed_kcal_per_mol": 2.7}
{"isomer": "FC(F)(F)C1(CCc2cc(/N=C/c3cccnc3)ccn2)CCC1", "delta_h_relative_to_the_lowest_isomer_listed_kcal_per_mol": 0.0}

**C7H12N2O**

{"isomer": "NC(=O)[C@H]1C=CCC[C@H]1N", "delta_h_relative_to_the_lowest_isomer_listed_kcal_per_mol": 1.1}
{"isomer": "NC(=O)[C@H]1C=CCC[C@@H]1N", "delta_h_relative_to_the_lowest_isomer_listed_kcal_per_mol": 0.0}

**C9H16O2Si**

{"isomer": "C=C/C=C(/CO)C(=O)[Si](C)(C)C", "delta_h_relative_to_the_lowest_isomer_listed_kcal_per_mol": 3.6}
{"isomer": "C=C/C=C(\\CO)C(=O)[Si](C)(C)C", "delta_h_relative_to_the_lowest_isomer_listed_kcal_per_mol": 0.0}

**C18H32N2O3**

{"isomer": "CN([C@H]1CCNC1)[C@@]1(COC[C@H]2CCC[C@@H](C=O)CC2)CCO1", "delta_h_relative_to_the_lowest_isomer_listed_kcal_per_mol": 1.2}
{"isomer": "CN([C@H]1CCNC1)[C@]1(COC[C@H]2CCC[C@H](C=O)CC2)CCO1", "delta_h_relative_to_the_lowest_isomer_listed_kcal_per_mol": 0.4}
{"isomer": "CN([C@H]1CCNC1)[C@]1(COC[C@@H]2CCC[C@H](C=O)CC2)CCO1", "delta_h_relative_to_the_lowest_isomer_listed_kcal_per_mol": 0.0}
{"isomer": "CN([C@H]1CCNC1)[C@]1(COC[C@@H]2CCC[C@@H](C=O)CC2)CCO1", "delta_h_relative_to_the_lowest_isomer_listed_kcal_per_mol": 0.0}

**C3H10BNS**

{"isomer": "CSCBCN", "delta_h_relative_to_the_lowest_isomer_listed_kcal_per_mol": 30.3}
{"isomer": "CSBCCN", "delta_h_relative_to_the_lowest_isomer_listed_kcal_per_mol": 6.8}
{"isomer": "CN(C)BCS", "delta_h_relative_to_the_lowest_isomer_listed_kcal_per_mol": 0.0}

**C5H6N2S**

{"isomer": "CS/C=C\\C=N/C#N", "delta_h_relative_to_the_lowest_isomer_listed_kcal_per_mol": 1.5}
{"isomer": "CS/C=C\\C=N\\C#N", "delta_h_relative_to_the_lowest_isomer_listed_kcal_per_mol": 0.7}
{"isomer": "CS/C=C/C=N\\C#N", "delta_h_relative_to_the_lowest_isomer_listed_kcal_per_mol": 0.3}
{"isomer": "CS/C=C/C=N/C#N", "delta_h_relative_to_the_lowest_isomer_listed_kcal_per_mol": 0.0}